Reaction thermochemistry (calculated, isolated molecules, 298.15 K, ±3 kJ/mol):

reaction: heat of reaction (kJ/mol) | Gibbs energy of reaction (kJ/mol)
C1COC2NCCC2C1 + ClCl (chlorine) = ClC1CC2CCCOC2N1 + Cl (hydrogen chloride): -152 | -149
C1COC2NCCC2C1 + ClCl (chlorine) = ClC12NCCC1CCCO2 + Cl (hydrogen chloride): -155 | -153